**Bond dissociation enthalpies, computed (isolated molecules, 298.15 K, from a machine-learned potential, ±0.5 kcal/mol)**

**Oc1c[nH]c2cc(Cl)ccc12**

| bond | radicals formed | bond dissociation enthalpy (kcal/mol) |
| --- | --- | --- |
| C-H | Oc1c[nH]c2[c]c(Cl)ccc12 + [H] | 115.4 |
| C-H | Oc1c[nH]c2cc(Cl)[c]cc12 + [H] | 114.9 |
| C-H | Oc1c[nH]c2cc(Cl)c[c]c12 + [H] | 112.9 |
| C-O | [OH] + Clc1ccc2[c]c[nH]c2c1 | 112.8 |
| C-H | Oc1[c][nH]c2cc(Cl)ccc12 + [H] | 112.7 |
| C-Cl | Oc1c[nH]c2c[c]ccc12 + [Cl] | 97.2 |
| N-H | OC1=C[N]c2cc(Cl)ccc21 + [H] | 83.9 |
| O-H | [O]c1c[nH]c2cc(Cl)ccc12 + [H] | 75.3 |

**CCCC(=O)OP(=O)(O)O**

| bond | radicals formed | bond dissociation enthalpy (kcal/mol) |
| --- | --- | --- |
| O-P | CCCC(=O)O[P](=O)O + [OH] | 123.5 |
| O-H | CCCC(=O)OP([O])(=O)O + [H] | 116.1 |
| O-P | CCCC([O])=O + O=[P](O)O | 110.6 |
| C-O | CCC[C]=O + [O]P(=O)(O)O | 101.8 |
| C-H | [CH2]CCC(=O)OP(=O)(O)O + [H] | 101.8 |
| C-H | C[CH]CC(=O)OP(=O)(O)O + [H] | 99.6 |
| C-C | [CH2]CC + O=[C]OP(=O)(O)O | 96.8 |
| C-H | CC[CH]C(=O)OP(=O)(O)O + [H] | 93.5 |
| C-C | [CH3] + [CH2]CC(=O)OP(=O)(O)O | 90.1 |
| C-C | [CH2]C + [CH2]C(=O)OP(=O)(O)O | 85.8 |

**CC(=O)NC1CC(F)OC1=O**

| bond | radicals formed | bond dissociation enthalpy (kcal/mol) |
| --- | --- | --- |
| C-F | CC(=O)NC1C[CH]OC1=O + [F] | 117.5 |
| N-H | CC(=O)[N]C1CC(F)OC1=O + [H] | 108.1 |
| C-H | CC(=O)NC1[CH]C(F)OC1=O + [H] | 103.2 |
| C-H | CC(=O)NC1C[C](F)OC1=O + [H] | 102.3 |
| C-H | [CH2]C(=O)NC1CC(F)OC1=O + [H] | 98.4 |
| C-N | C[C]=O + [NH]C1CC(F)OC1=O | 96.5 |
| C-N | CC([NH])=O + O=C1[CH]CC(F)O1 | 90.8 |
| C-C | [CH3] + O=[C]NC1CC(F)OC1=O | 90.0 |
| C-H | CC(=O)N[C]1CC(F)OC1=O + [H] | 84.0 |